Calculated torsional energies (gas phase, the rest relaxed at each angle, atoms numbered as in the SMILES, hydrogens last, ±0.1 kcal/mol)

O=[N+]([O-])c1ccc(C2CCCC2)cc1:

O1-N2-C4-C5 angle (degrees)  energy (kcal/mol)
0                            0.0
30                           1.0
60                           3.7
90                           5.8
120                          3.8
150                          0.9
180                          0.0
210                          0.9
240                          3.8
270                          5.8
300                          3.7
330                          1.0

FC(F)[C@@H](Br)c1ccccc1:

F1-C2-C4-Br5 angle (degrees)  energy (kcal/mol)
0                             5.0
30                            2.5
60                            0.0
90                            2.1
120                           4.2
150                           1.5
180                           0.4
210                           4.3
240                           7.4
270                           3.6
300                           0.6
330                           2.7